Distorted molecules: calculated positions (Å) and forces (kcal/mol/Å, ±0.2); atoms in the order of the SMILES, hydrogens last

CC#CCC(=O)OCCC#N

Energy above the relaxed shape: 162.5 kcal/mol

20
positions, forces
C 2.569 -2.128 0.078 -0.3 1.2 0.0
C 1.125 -2.012 0.253 1.7 -0.2 -0.1
C -0.063 -1.888 0.408 -1.5 0.0 0.1
C -1.488 -1.596 0.564 0.4 0.3 -0.3
C -1.765 -0.195 0.067 -0.7 -2.6 -0.5
O -2.436 0.087 -0.890 0.7 1.0 -0.8
O -1.126 0.714 0.827 2.0 5.8 -1.8
C -1.153 2.053 0.334 -31.8 -2.2 15.4
C -0.217 2.212 -0.857 -577.1 170.2 -137.5
C 0.829 1.907 -0.614 910.2 -266.5 204.5
N 2.234 1.486 -0.294 -271.9 81.4 -61.1
H 3.042 -2.458 1.000 0.0 -0.3 0.3
H 2.983 -1.156 -0.190 -0.6 -0.2 0.1
H 2.810 -2.840 -0.707 0.0 -0.4 -0.5
H -1.774 -1.661 1.614 -0.2 0.0 0.3
H -2.105 -2.279 -0.014 0.0 0.1 0.2
H -0.832 2.667 1.170 3.0 0.4 -2.1
H -2.164 2.321 0.037 -1.0 -0.5 0.5
H -0.214 3.255 -1.174 -15.1 12.6 -6.4
H -0.577 1.610 -1.690 -17.8 -0.3 -10.3

Bond to hydrogen, length, relaxed length, force on H away from its neighbour:
C1–H12 1.088 1.088 0.3
C1–H13 1.090 1.090 -0.4
C1–H14 1.087 1.087 0.6
C4–H15 1.090 1.090 0.3
C4–H16 1.087 1.087 -0.2
C8–H17 1.086 1.086 -0.5
C8–H18 1.087 1.087 0.7
C9–H19 1.090 1.090 13.9
C9–H20 1.089 1.089 13.9

C#CC/C=C/[C@@H]1C[C@@H]1CCl

Energy above the relaxed shape: 28.0 kcal/mol

21
positions, forces
C -1.166 -1.281 3.178 0.2 -0.1 0.3
C -0.036 -1.303 2.760 -0.1 -0.4 0.3
C 1.329 -1.324 2.239 -2.3 1.4 0.0
C 1.507 -0.581 0.942 2.6 4.3 -7.8
C 0.543 0.073 0.294 -42.9 -25.2 54.0
C 0.546 0.793 -0.902 221.2 6.7 -66.2
C -0.118 1.993 -1.297 -48.1 36.0 7.5
C -0.257 0.742 -2.101 -49.0 -14.2 -19.2
C -1.484 -0.098 -1.972 -8.8 7.5 -7.6
Cl -2.803 0.554 -2.999 -3.3 -1.3 -1.4
H -2.157 -1.266 3.559 0.2 0.0 -0.1
H 1.639 -2.363 2.107 0.3 0.0 -0.6
H 2.000 -0.905 2.992 0.2 0.2 -0.4
H 2.512 -0.595 0.535 0.4 0.4 -1.1
H -0.452 0.085 0.725 -1.1 -7.9 14.3
H 1.784 0.865 -1.288 -73.9 -6.1 24.8
H -0.914 2.216 -0.600 -11.2 7.6 -8.0
H 0.341 2.856 -1.756 7.5 -3.8 6.1
H 0.167 0.758 -3.095 7.0 -4.4 5.0
H -1.317 -1.118 -2.301 1.0 -0.6 -0.1
H -1.869 -0.110 -0.957 0.1 0.2 0.3

Bond to hydrogen, length, relaxed length, force on H away from its neighbour:
C1–H11 1.062 1.062 -0.2
C3–H12 1.092 1.092 0.2
C3–H13 1.092 1.092 -0.1
C4–H14 1.084 1.084 0.8
C5–H15 1.084 1.084 6.6
C6–H16 1.299 1.081 -78.2
C7–H17 1.081 1.081 4.7
C7–H18 1.080 1.080 -2.4
C8–H19 1.081 1.081 -1.9
C9–H20 1.085 1.085 0.7
C9–H21 1.086 1.086 0.2

C=C[C@@H](OC)S/C=C\N

Energy above the relaxed shape: 28.3 kcal/mol

20
positions, forces
C -0.204 -2.056 0.838 122.3 -114.3 147.4
C -0.884 -1.506 -0.027 -107.8 83.7 -96.7
C -1.246 -0.035 -0.019 24.8 -26.9 -19.5
O -0.649 0.562 1.063 -2.9 48.2 19.6
C -1.231 1.901 1.347 -29.6 -69.9 -32.8
S -0.718 0.639 -1.665 -5.6 7.5 2.0
C 0.833 -0.141 -2.052 -122.1 7.8 -56.8
C 1.867 -0.082 -1.343 172.9 -11.6 81.6
N 2.098 0.370 -0.029 -102.2 -47.7 -59.0
H 0.232 -1.578 1.741 -8.1 0.4 -23.0
H 0.060 -3.166 0.820 -14.5 35.8 -4.9
H -1.384 -2.083 -0.771 -0.8 -3.1 -17.5
H -2.310 0.111 0.006 -15.8 1.6 -4.0
H -2.292 1.704 1.601 11.7 10.8 -3.2
H -1.132 2.538 0.493 0.1 7.0 -12.2
H -0.716 2.269 2.154 26.6 18.9 42.9
H 0.810 -0.595 -3.023 5.5 -4.8 -3.1
H 2.813 -0.559 -1.737 -25.9 12.8 4.3
H 2.918 0.719 0.246 83.6 32.6 17.1
H 1.277 0.752 0.373 -12.0 11.0 17.7

Bond to hydrogen, length, relaxed length, force on H away from its neighbour:
C1–H10 1.111 1.079 -21.7
C1–H11 1.141 1.081 -38.1
C2–H12 1.066 1.083 14.3
C3–H13 1.074 1.097 15.8
C5–H14 1.109 1.093 -13.8
C5–H15 1.070 1.093 13.9
C5–H16 1.026 1.085 53.9
C7–H17 1.072 1.079 4.7
C8–H18 1.130 1.083 -28.6
N9–H19 0.933 1.001 90.7
N9–H20 0.991 1.008 21.4

O=C(O)/N=C\C=C\Cl

Energy above the relaxed shape: 74.6 kcal/mol

12
positions, forces
O 0.330 -2.260 -0.878 15.2 -13.4 -46.1
C -0.669 -1.633 -0.815 -10.8 46.7 197.4
O -1.748 -1.497 -1.489 20.2 -31.8 -81.5
N -1.048 -1.057 0.619 9.4 -55.1 -79.7
C -0.370 -0.089 1.005 -32.7 48.2 59.6
C 0.545 0.787 0.299 -49.7 -277.5 -208.4
C 1.099 1.707 0.786 121.8 296.4 136.3
Cl 2.240 2.880 -0.160 -31.8 -39.8 32.6
H -1.330 -2.009 -2.232 -44.8 7.3 -21.1
H -0.743 0.250 2.034 26.0 -1.1 -25.9
H 1.096 0.334 -0.806 -50.2 30.6 72.0
H 0.728 2.150 1.780 27.6 -10.6 -35.2

Bond to hydrogen, length, relaxed length, force on H away from its neighbour:
O3–H9 0.994 0.964 -6.8
C5–H10 1.146 1.087 -32.0
C6–H11 1.315 1.081 -92.1
C7–H12 1.150 1.080 -43.4

O=C(COC(F)(F)F)/N=C\B(O)O

Energy above the relaxed shape: 9.9 kcal/mol

18
positions, forces
O 0.304 0.271 2.403 -25.7 -64.2 -123.4
C 0.058 -0.339 1.237 27.7 49.7 101.5
C -1.365 -0.526 0.761 3.7 2.8 7.2
O -1.365 -0.543 -0.665 2.7 0.7 0.9
C -2.517 -0.947 -1.222 -1.8 -0.5 -0.8
F -2.826 -2.204 -0.893 0.2 0.3 0.2
F -2.388 -0.874 -2.531 0.3 0.1 0.4
F -3.553 -0.188 -0.852 0.5 -0.2 0.2
N 1.016 -0.981 0.476 -9.4 12.0 14.4
C 1.989 -0.387 -0.103 3.6 -1.0 -1.9
B 2.270 1.181 -0.149 -0.5 3.8 2.1
O 2.936 1.621 -1.243 -0.3 -1.6 -0.3
O 1.906 2.033 0.834 1.8 -1.5 -3.2
H -1.969 0.293 1.140 -0.5 0.3 0.3
H -1.735 -1.475 1.156 0.3 0.3 0.2
H 2.687 -1.048 -0.617 -0.8 0.0 0.2
H 3.092 2.568 -1.216 0.0 0.3 0.1
H 1.486 1.600 1.588 -2.0 -1.4 2.1

Bond to hydrogen, length, relaxed length, force on H away from its neighbour:
C3–H14 1.086 1.086 0.6
C3–H15 1.092 1.092 -0.3
C10–H16 1.090 1.090 -0.6
O12–H17 0.960 0.960 0.3
O13–H18 0.966 0.966 3.1

CC(=O)NCC(=O)/C=C(\O)C(C)C

Energy above the relaxed shape: 10.7 kcal/mol

28
positions, forces
C -4.122 -3.368 -1.201 -50.6 31.8 -14.1
C -3.751 -2.023 -0.600 -17.5 -12.8 -2.3
O -4.587 -1.266 -0.143 -6.2 6.4 2.6
N -2.450 -1.730 -0.582 53.8 -31.1 -23.3
C -1.935 -0.514 -0.050 12.7 -24.4 29.9
C -0.424 -0.463 -0.189 7.7 -16.7 -5.8
O 0.193 -1.427 -0.705 -13.7 17.0 9.4
C 0.246 0.714 0.299 -61.8 9.8 12.9
C 1.563 0.848 0.242 53.0 -18.9 -23.9
O 2.360 -0.088 -0.331 -31.2 -10.3 4.7
C 2.298 2.029 0.738 58.5 -14.2 -12.7
C 3.086 2.721 -0.428 -2.0 -12.8 9.2
C 3.296 1.604 1.849 7.8 -6.3 -32.9
H -3.321 -3.838 -1.687 26.9 -21.2 -5.8
H -4.895 -3.180 -2.016 19.2 -2.4 26.0
H -4.621 -3.956 -0.430 6.9 -3.3 -3.8
H -1.722 -2.401 -0.925 -27.9 23.3 10.7
H -2.218 -0.449 1.017 6.4 5.3 -6.8
H -2.347 0.324 -0.528 -15.2 29.5 -16.1
H -0.372 1.521 0.751 13.9 -17.6 -9.2
H 1.739 -0.863 -0.606 17.0 27.9 9.1
H 1.610 2.715 1.109 -28.6 26.5 18.0
H 3.848 2.025 -0.826 -12.1 8.3 2.1
H 3.613 3.617 -0.067 -7.7 -6.7 -1.2
H 2.370 2.999 -1.210 8.2 0.0 0.6
H 3.836 2.446 2.200 9.7 23.2 5.7
H 2.845 1.164 2.701 -15.2 -13.4 14.8
H 4.059 0.916 1.443 -12.0 3.2 2.5

Bond to hydrogen, length, relaxed length, force on H away from its neighbour:
C1–H14 1.048 1.087 32.8
C1–H15 1.139 1.086 -32.0
C1–H16 1.090 1.088 -4.1
N4–H17 1.048 1.005 -37.8
C5–H18 1.106 1.092 -7.9
C5–H19 1.049 1.093 36.9
C8–H20 1.112 1.078 -24.2
O10–H21 1.030 0.989 -33.7
C11–H22 1.040 1.090 42.8
C12–H23 1.106 1.090 -14.3
C12–H24 1.100 1.089 -9.5
C12–H25 1.096 1.088 -5.8
C13–H26 1.060 1.090 25.3
C13–H27 1.060 1.088 23.9
C13–H28 1.105 1.088 -11.2